Acidities (calculated, gas phase, 298.15 K, ±0.6 kcal/mol)

CC(C)(C)c1cccc(CCO)c1

ion formed                atom  deprotonation enthalpy (kcal/mol)
CC(C)(C)c1cccc(CC[O-])c1  O     370.6

CC(C)(C)c1cccc(CCS)c1

ion formed                atom  deprotonation enthalpy (kcal/mol)
CC(C)(C)c1cccc(CC[S-])c1  S     350.6